# Computed bonds broken and formed (gas phase, 298.15 K, bond dissociation enthalpies in kJ/mol, from a machine-learned potential, ±2 kJ/mol)

CC(=O)CNC(=O)OCC(C)=O + chlorine (ClCl) → CC(=O)COC(=O)NCC(=O)CCl + hydrogen chloride (Cl)
Broken: C-H in CC(=O)CNC(=O)OCC(C)=O 403, Cl-Cl in chlorine (ClCl) 242
Formed: C-Cl in CC(=O)COC(=O)NCC(=O)CCl 316, H-Cl in hydrogen chloride (Cl) 431
ΔH = 645 - 747 = -102 kJ/mol